# Calculated electron affinities of radicals (isolated molecules, 298.15 K, ±0.5 kcal/mol)

radical: anion, electron affinity (kcal/mol)
- CC(C)C1CCCC(c2ccccc2)[N]1: CC(C)C1CCCC(c2ccccc2)[N-]1, 29.1
- C#CCOC(=O)[CH]OC: C#CCOC(=O)[CH-]OC, 35.4
- [CH2]C(=O)c1cc(C2CC2)[nH]n1: [CH2-]C(=O)c1cc(C2CC2)[nH]n1, 40.5
- [CH2]C(=O)ON=CC#CC: [CH2-]C(=O)ON=CC#CC, 47.0
- CC(=O)CC=CC(=O)[CH]C1CC1: CC(=O)CC=CC(=O)[CH-]C1CC1, 50.5
- [CH2]C(=O)CC=CC(=O)CC1CC1: [CH2-]C(=O)CC=CC(=O)CC1CC1, 54.0
- [O]CCC(Br)CCc1ccc(F)cc1: [O-]CCC(Br)CCc1ccc(F)cc1, 58.0
- CC(=O)[CH]C=CC(=O)CC1CC1: CC(=O)[CH-]C=CC(=O)CC1CC1, 59.5
- [O]CNC(=O)c1cccc(Cl)c1: O=C(NC[O-])c1cccc(Cl)c1, 65.8
- CC(=O)C1=N[N]C(C2CC2)=C1: CC(=O)c1cc(C2CC2)[n-]n1, 75.7
- [C]#CCOC(=O)COC: [C-]#CCOC(=O)COC, 78.4
- O=C([N]CO)c1cccc(Cl)c1: O=C([N-]CO)c1cccc(Cl)c1, 79.1